# Computed conformers (gas phase, atoms numbered as in the SMILES, hydrogens last, ±0.4 kJ/mol)

## CC(C)c1c[nH]c(C2CC2)n1

| conformer | shape | relative energy (kJ/mol) |
| --- | --- | --- |
| 1 | C1-C2-C4-C5 5°; N6-C7-C8-C9 -142° | 0.00 |
| 2 | C1-C2-C4-C5 119°; N6-C7-C8-C9 143° | 0.32 |
| 3 | C1-C2-C4-C5 119°; N6-C7-C8-C9 -35° | 7.25 |
| 4 | C1-C2-C4-C5 62°; N6-C7-C8-C9 35° | 13.26 |

## CC(C)c1c[nH]c(CN)n1

| conformer | shape | relative energy (kJ/mol) |
| --- | --- | --- |
| 1 | C1-C2-C4-C5 4°; N6-C7-C8-N9 -27°; C7-C8-N9-H22 -76° | 0.00 |
| 2 | C1-C2-C4-C5 -116°; N6-C7-C8-N9 29°; C7-C8-N9-H22 75° | 0.40 |
| 3 | C1-C2-C4-C5 4°; N6-C7-C8-N9 148°; C7-C8-N9-H22 53° | 7.95 |
| 4 | C1-C2-C4-C5 -119°; N6-C7-C8-N9 179°; C7-C8-N9-H22 -56° | 8.58 |

## CC(C)c1c[nH]c(N)n1

| conformer | shape | relative energy (kJ/mol) |
| --- | --- | --- |
| 1 | C1-C2-C4-C5 5°; N6-C7-N8-H19 55° | 0.00 |
| 2 | C1-C2-C4-C5 -119°; N6-C7-N8-H19 57° | 0.44 |

## CC(C)c1c[nH]c(S(C)(=O)=O)n1

| conformer | shape | relative energy (kJ/mol) |
| --- | --- | --- |
| 1 | C1-C2-C4-C5 4°; N6-C7-S8-C9 124° | 0.00 |
| 2 | C1-C2-C4-C5 -118°; N6-C7-S8-C9 125° | 0.22 |

## CC(C)c1c[nH]c(S)n1

| conformer | shape | relative energy (kJ/mol) |
| --- | --- | --- |
| 1 | C1-C2-C4-C5 118°; N6-C7-S8-H19 -179° | 0.00 |
| 2 | C1-C2-C4-C5 118°; N6-C7-S8-H19 1° | 5.92 |
| 3 | C1-C2-C4-C5 -62°; N6-C7-S8-H19 -179° | 6.10 |
| 4 | C1-C2-C4-C5 -63°; N6-C7-S8-H19 0° | 12.12 |

## CC(C)c1nc(C(F)(F)F)c[nH]1

| conformer | shape | relative energy (kJ/mol) |
| --- | --- | --- |
| 1 | C1-C2-C4-N5 61°; N5-C6-C7-F8 180° | 0.00 |
| 2 | C1-C2-C4-N5 118°; N5-C6-C7-F8 -179° | 1.41 |